Effects of one substituent, calculated (isolated molecules, 298.15 K, from a machine-learned potential, ±0.5 kcal/mol):

**Bond dissociation enthalpy**

substituent        molecule              product                       bond dissociation enthalpy (kcal/mol)
dimethylphosphino  CP(C)C=C=CCC(N)=O     CP(C)[C]=C=CCC(N)=O + [H]     85.4
amino              NC=C=CCC(N)=O         N[C]=C=CCC(N)=O + [H]         88.4
tert-butyl         CC(C)(C)C=C=CCC(N)=O  CC(C)(C)[C]=C=CCC(N)=O + [H]  88.4
H                  C=C=CCC(N)=O          [CH]=C=CCC(N)=O + [H]         89.1
formyl             NC(=O)CC=C=CC=O       NC(=O)CC=C=[C]C=O + [H]       92.0
methylsulfinyl     CS(=O)C=C=CCC(N)=O    CS(=O)[C]=C=CCC(N)=O + [H]    96.4

substituent      molecule                   product                           bond dissociation enthalpy (kcal/mol)
tert-butyl       CC(C)(C)CC(O)CC(F)(F)F     CC(C)(C)C[CH]CC(F)(F)F + [OH]     93.4
vinyl            C=CCC(O)CC(F)(F)F          C=CC[CH]CC(F)(F)F + [OH]          95.7
methoxy          COCC(O)CC(F)(F)F           COC[CH]CC(F)(F)F + [OH]           96.4
formyl           O=CCC(O)CC(F)(F)F          O=CC[CH]CC(F)(F)F + [OH]          96.6
acetyl           CC(=O)CC(O)CC(F)(F)F       CC(=O)C[CH]CC(F)(F)F + [OH]       97.2
aminomethyl      NCCC(O)CC(F)(F)F           NCC[CH]CC(F)(F)F + [OH]           97.2
methoxycarbonyl  COC(=O)CC(O)CC(F)(F)F      COC(=O)C[CH]CC(F)(F)F + [OH]      97.3
sulfooxy         O=S(=O)(O)OCC(O)CC(F)(F)F  O=S(=O)(O)OC[CH]CC(F)(F)F + [OH]  98.1

**Proton affinity**

substituent  molecule                     product                          proton affinity (kcal/mol)
nitro        NC(=O)c1cc([N+](=O)[O-])no1  NC(=O)c1cc([N+](=O)[O-])[nH+]o1  184.6
chloro       NC(=O)c1cc(Cl)no1            NC(=O)c1cc(Cl)[nH+]o1            195.1
H            NC(=O)c1ccno1                NC(=O)c1cc[nH+]o1                198.1
vinyl        C=Cc1cc(C(N)=O)on1           C=Cc1cc(C(N)=O)o[nH+]1           204.3
ethyl        CCc1cc(C(N)=O)on1            CCc1cc(C(N)=O)o[nH+]1            205.7
isopropyl    CC(C)c1cc(C(N)=O)on1         CC(C)c1cc(C(N)=O)o[nH+]1         206.9
phenyl       NC(=O)c1cc(-c2ccccc2)no1     NC(=O)c1cc(-c2ccccc2)[nH+]o1     208.0
cyclopropyl  NC(=O)c1cc(C2CC2)no1         NC(=O)c1cc(C2CC2)[nH+]o1         208.4